Distorted molecules, calculated positions (Å) and forces (kcal/mol/Å, ±0.2). Atoms in the order of the SMILES, hydrogens last

O=C/C(=C\B(O)O)C1CC1:

Energy above the relaxed shape: 206.1 kcal/mol

19
positions, forces
O 2.254 2.087 -0.019 -13.2 -25.2 -64.0
C 1.414 1.212 0.369 203.2 198.5 160.7
C 0.498 0.584 -0.262 -193.3 -158.3 3.5
C -0.429 -0.139 0.682 1.3 -11.4 -306.8
B -0.632 -0.395 1.999 -45.6 -52.9 287.7
O -1.621 -1.272 2.773 127.7 -12.1 -533.5
O 0.203 0.173 2.931 23.8 26.3 -0.1
C 0.438 0.442 -1.728 6.4 -37.9 117.2
C -0.818 0.251 -2.307 -18.4 -44.8 -17.2
C 0.128 -0.963 -2.148 89.7 257.2 -364.3
H 1.609 1.433 1.458 -44.7 -56.2 -4.5
H -1.191 -0.904 -0.045 42.9 53.7 52.4
H -1.804 -1.219 3.518 -92.4 46.2 441.5
H 0.105 0.136 3.892 -9.6 -10.7 -19.6
H 1.225 0.930 -2.087 62.3 47.2 -53.7
H -1.642 0.130 -1.693 -32.9 9.8 26.7
H -0.972 0.803 -3.168 -10.6 3.3 -46.9
H 0.733 -1.250 -3.346 -44.0 13.0 96.7
H 0.005 -1.589 -1.566 -52.7 -245.7 224.3

CS(=O)(=O)/C=C\c1cccc(S(C)(=O)=O)c1:

Energy above the relaxed shape: 165.7 kcal/mol

28
positions, forces
C 1.458 -2.932 0.894 -96.3 54.5 31.3
S 0.685 -2.499 -0.642 -159.5 -212.6 80.3
O -0.592 -1.805 -0.300 55.6 -28.7 -30.1
O 0.584 -4.004 -1.145 7.3 125.1 -2.8
C 1.748 -1.610 -1.434 75.9 -152.5 -19.2
C 1.992 -0.411 -1.448 -16.8 280.0 -123.2
C 0.901 0.646 -1.209 2.2 33.0 21.5
C 0.490 1.815 -1.970 257.3 -219.8 -196.0
C -0.281 2.664 -1.589 -146.6 218.3 -24.8
C -0.818 2.646 -0.416 -112.6 5.9 196.2
C -0.661 1.562 0.485 15.1 30.6 -59.8
S -1.347 1.398 2.130 -32.5 139.2 -126.6
C -2.530 0.215 1.802 -81.7 -34.6 -39.5
O -0.232 0.819 2.704 57.7 -38.3 95.5
O -1.917 2.772 2.355 22.0 -86.7 18.9
C 0.276 0.624 0.017 -10.8 -3.0 31.7
H 0.831 -3.570 1.545 -5.2 -1.9 -28.7
H 1.328 -1.996 1.396 28.3 18.1 20.1
H 2.356 -3.355 0.820 85.7 -25.4 -11.1
H 2.609 -2.217 -1.651 0.7 -18.3 -16.2
H 2.694 0.009 -2.356 -16.8 -26.8 67.7
H 1.026 1.958 -3.130 -35.6 -13.6 77.0
H -0.712 3.535 -2.121 27.8 -15.6 -14.6
H -1.479 3.508 -0.056 21.3 -31.1 -14.0
H -3.100 0.036 2.754 10.1 -1.8 -22.1
H -2.050 -0.758 1.374 -15.4 43.2 21.3
H -3.330 0.645 0.937 53.1 -23.6 58.2
H 0.510 -0.123 0.727 9.9 -13.6 9.1

C=C(CO/C=C/CC(=O)O)c1ccc(Cl)cc1:

Energy above the relaxed shape: 10.7 kcal/mol

30
positions, forces
C 0.107 1.517 2.206 -7.3 0.4 -33.0
C -0.759 0.950 1.307 22.4 19.1 51.0
C -1.715 -0.123 1.812 46.6 -0.4 -20.2
O -1.905 -1.150 0.877 -11.6 -5.8 -10.9
C -0.839 -1.881 0.500 -37.5 -15.7 -24.2
C 0.370 -1.875 0.974 44.6 5.0 26.0
C 1.459 -2.768 0.485 -6.2 22.2 -30.9
C 2.618 -1.982 -0.095 13.9 49.0 8.2
O 2.802 -0.765 -0.038 -13.5 -43.6 -0.1
O 3.515 -2.788 -0.672 26.1 7.1 -12.0
C -0.812 1.402 -0.068 18.6 -7.4 -39.8
C 0.401 1.605 -0.816 -64.0 10.4 -4.3
C 0.349 2.025 -2.146 -59.6 -12.7 41.4
C -0.916 2.183 -2.748 16.0 -3.7 -0.2
Cl -0.936 2.683 -4.418 -4.2 -0.7 5.0
C -2.100 1.902 -2.073 16.3 2.7 4.9
C -2.031 1.498 -0.740 1.3 6.2 0.2
H 0.158 1.170 3.228 0.6 -0.7 0.7
H 0.792 2.337 1.899 -15.5 -16.1 7.1
H -2.667 0.247 2.005 -39.4 17.7 6.6
H -1.306 -0.521 2.719 5.1 -6.2 16.4
H -1.109 -2.567 -0.296 -3.4 1.3 0.5
H 0.642 -1.166 1.729 3.6 4.3 7.2
H 1.872 -3.410 1.232 3.6 -12.1 12.4
H 1.098 -3.369 -0.351 -0.5 -7.2 3.9
H 4.278 -2.221 -0.972 -27.0 -15.3 10.0
H 1.298 1.433 -0.317 35.1 -5.9 13.1
H 1.222 2.220 -2.643 42.2 9.2 -31.2
H -3.047 2.022 -2.554 -7.1 0.3 -6.3
H -2.952 1.309 -0.203 0.6 -1.3 -1.4